Calculated forces (±0.2 kcal/mol/Å), one bond to hydrogen stretched or pressed. Atoms in the order of the SMILES, hydrogens last

molecule                bond    relaxed length (Å)  length (Å)  force on H, away from its neighbour (kcal/mol/Å)  energy above the relaxed shape (kcal/mol)
Nc1ccc(C/C(O)=C\CF)cc1  O8–H20  0.964               1.156       -115.1                                            13.9